**Isomers (computed, gas phase, 298.15 K)**

C15H17N5O3 (±0.014 eV):

isomer	ΔH relative to the lowest isomer listed (eV)
O=C(N[C@H]1CC[C@@H](C(=O)Nc2ccccc2)CO1)c1c[nH]nn1	0.094
O=C(N[C@H]1CC[C@H](C(=O)Nc2ccccc2)CO1)c1c[nH]nn1	0.000

C13H11FOS2 (±0.03 eV):

isomer	ΔH relative to the lowest isomer listed (eV)
Fc1ccc(CC(=S)OCc2cccs2)cc1	0.009
Fc1ccc(COC(=S)Cc2cccs2)cc1	0.000

C11H12N4O3 (±0.03 eV):

isomer	ΔH relative to the lowest isomer listed (eV)
Cc1ccc([C@H](C=O)NC#N)c(NO)c1/C=N/O	4.432
O/N=C/C(O)(O)n1cccc1Cc1ccnnc1	3.435
CC(=O)Nc1cnccc1COCc1cnon1	3.090
O=C(c1cnno1)C1(CCO)Cc2nc[nH]c2C1	3.016
N#CCCNC(=O)[C@H](N)c1ccc([N+](=O)[O-])cc1	2.901
CC(=O)NCc1ccc(OCc2nnno2)cc1	2.667
CN(N)CC(=O)c1cc(CC#N)cc(C(=O)O)n1	1.613
CCOC(=O)c1cc(N)cc2nnc(OC)nc12	1.363
COC(=O)c1cccnc1Cn1ncnc1OC	1.214
NC(=O)[C@H]1CC[C@H](/C=C/C(=O)O)c2ncnnc21	0.703
O=C(O[C@H]1CCCCN1)c1cnc2ocnc2n1	0.680
COc1c(C)nc2cn(C(N)=O)cc2c1C(N)=O	0.000

C6H13NO (±0.008 eV):

isomer	ΔH relative to the lowest isomer listed (eV)
CC(C)[C@H]1N[C@H]1CO	0.066
CC(C)[C@H]1N[C@@H]1CO	0.000

C13H23ClN2O4P2S2 (±0.015 eV):

isomer	ΔH relative to the lowest isomer listed (eV)
C[C@H]([P@@](C)CS(C)(=O)=O)[P@@](C)c1ccc(CN)c(S(=O)(=O)CCl)n1	0.068
C[C@@H]([P@@](C)CS(C)(=O)=O)[P@](C)c1ccc(CN)c(S(=O)(=O)CCl)n1	0.061
C[C@H]([P@@](C)CS(C)(=O)=O)[P@](C)c1ccc(CN)c(S(=O)(=O)CCl)n1	0.058
C[C@H]([P@](C)CS(C)(=O)=O)[P@](C)c1ccc(CN)c(S(=O)(=O)CCl)n1	0.000

C12H20FN5O3Si (±0.014 eV):

isomer	ΔH relative to the lowest isomer listed (eV)
CC(=O)N[C@H]1CO[C@](F)([Si](C)(C)CC(=O)Nc2cn[nH]n2)C1	0.008
CC(=O)N[C@H]1CO[C@@](F)([Si](C)(C)CC(=O)Nc2cn[nH]n2)C1	0.000